Calculated enthalpies of homolysis (isolated molecules, 298.15 K, some bonds left out, from a machine-learned potential, ±2 kJ/mol):

**C=CC(C)CS**

| bond | radicals formed | enthalpy of homolysis (kJ/mol) |
| --- | --- | --- |
| C-C | [CH]=C + C[CH]CS | 412 |
| C-C | C=C[CH]CS + [CH3] | 313 |
| C-C | C=C[CH]C + [CH2]S | 286 |
| C-S | [CH2]C(C)C=C + [SH] | 317 |
| C-H | [CH]=CC(C)CS + [H] | 466 |
| C-H | C=[C]C(C)CS + [H] | 452 |
| C-H | C=C[C](C)CS + [H] | 348 |
| C-H | [CH2]C(C=C)CS + [H] | 427 |
| C-H | C=CC(C)[CH]S + [H] | 392 |
| S-H | C=CC(C)C[S] + [H] | 366 |

**c1ccc(OC2COCO2)cc1**

| bond | radicals formed | enthalpy of homolysis (kJ/mol) |
| --- | --- | --- |
| C-O | [c]1ccccc1 + [O]C1COCO1 | 425 |
| C-O | [O]c1ccccc1 + [CH]1COCO1 | 297 |
| C-H | [c]1ccc(OC2COCO2)cc1 + [H] | 475 |
| C-H | [c]1cccc(OC2COCO2)c1 + [H] | 471 |
| C-H | [c]1ccccc1OC1COCO1 + [H] | 474 |
| C-H | c1ccc(O[C]2COCO2)cc1 + [H] | 414 |
| C-H | [CH]1OCOC1Oc1ccccc1 + [H] | 402 |
| C-H | [CH]1OCC(Oc2ccccc2)O1 + [H] | 400 |

**CC(C)c1cccc(OP(=O)(O)O)c1**

| bond | radicals formed | enthalpy of homolysis (kJ/mol) |
| --- | --- | --- |
| C-C | [CH3] + C[CH]c1cccc(OP(=O)(O)O)c1 | 321 |
| C-C | C[CH]C + O=P(O)(O)Oc1c[c]ccc1 | 425 |
| C-O | CC(C)c1c[c]ccc1 + [O]P(=O)(O)O | 447 |
| O-P | CC(C)c1cccc([O])c1 + O=[P](O)O | 382 |
| O-P | CC(C)c1cccc(O[P](=O)O)c1 + [OH] | 515 |
| C-H | [CH2]C(C)c1cccc(OP(=O)(O)O)c1 + [H] | 426 |
| C-H | C[C](C)c1cccc(OP(=O)(O)O)c1 + [H] | 363 |
| C-H | CC(C)c1[c]ccc(OP(=O)(O)O)c1 + [H] | 473 |
| C-H | CC(C)c1c[c]cc(OP(=O)(O)O)c1 + [H] | 472 |
| C-H | CC(C)c1cc[c]c(OP(=O)(O)O)c1 + [H] | 483 |
| O-H | CC(C)c1cccc(OP([O])(=O)O)c1 + [H] | 482 |
| C-H | CC(C)c1[c]c(OP(=O)(O)O)ccc1 + [H] | 477 |

**COOC(=O)COc1ccccc1**

| bond | radicals formed | enthalpy of homolysis (kJ/mol) |
| --- | --- | --- |
| C-O | [CH3] + [O]OC(=O)COc1ccccc1 | 315 |
| O-O | C[O] + [O]C(=O)COc1ccccc1 | 157 |
| C-O | CO[O] + O=[C]COc1ccccc1 | 321 |
| C-O | [CH2]C(=O)OOC + [O]c1ccccc1 | 249 |
| C-O | COOC(=O)C[O] + [c]1ccccc1 | 430 |
| C-H | COOC(=O)[CH]Oc1ccccc1 + [H] | 375 |
| C-H | COOC(=O)COc1[c]cccc1 + [H] | 471 |
| C-H | COOC(=O)COc1c[c]ccc1 + [H] | 471 |
| C-H | COOC(=O)COc1cc[c]cc1 + [H] | 476 |

**O=C(C[N+](=O)[O-])c1ccccc1**

| bond | radicals formed | enthalpy of homolysis (kJ/mol) |
| --- | --- | --- |
| C-C | O=[C]c1ccccc1 + [CH2][N+](=O)[O-] | 334 |
| C-C | O=[C]C[N+](=O)[O-] + [c]1ccccc1 | 416 |
| C-H | O=C([CH][N+](=O)[O-])c1ccccc1 + [H] | 410 |
| C-H | O=C(C[N+](=O)[O-])c1[c]cccc1 + [H] | 467 |
| C-H | O=C(C[N+](=O)[O-])c1c[c]ccc1 + [H] | 474 |
| C-H | O=C(C[N+](=O)[O-])c1cc[c]cc1 + [H] | 473 |
| C-N | [CH2]C(=O)c1ccccc1 + O=[N+][O-] | 214 |

**C#Cc1ccc2ccc(N(C)C)nc2c1**

| bond | radicals formed | enthalpy of homolysis (kJ/mol) |
| --- | --- | --- |
| C-C | [C]#C + CN(C)c1ccc2cc[c]cc2n1 | 584 |
| C-N | C#Cc1ccc2cc[c]nc2c1 + C[N]C | 403 |
| C-N | C#Cc1ccc2ccc([N]C)nc2c1 + [CH3] | 313 |
| C-H | [C]#Cc1ccc2ccc(N(C)C)nc2c1 + [H] | 545 |
| C-H | C#Cc1[c]cc2ccc(N(C)C)nc2c1 + [H] | 479 |
| C-H | C#Cc1c[c]c2ccc(N(C)C)nc2c1 + [H] | 472 |
| C-H | C#Cc1ccc2[c]cc(N(C)C)nc2c1 + [H] | 470 |
| C-H | C#Cc1ccc2c[c]c(N(C)C)nc2c1 + [H] | 463 |
| C-H | C#Cc1ccc2ccc(N([CH2])C)nc2c1 + [H] | 378 |
| C-H | C#Cc1[c]c2nc(N(C)C)ccc2cc1 + [H] | 485 |